Conformers, computed (isolated molecules, atoms numbered as in the SMILES, hydrogens last, machine-learned potential, ±0.1 kcal/mol)

**C[C@H]1C[C@H](B(O)O)[C@@H](Cl)[C@](C#CCO)(C=O)C1**

conformer: shape | relative energy (kcal/mol)
1: C3-C4-B5-O6 168°; C4-B5-O6-H25 176°; C4-B5-O7-H26 177°; C12-C13-O14-H30 -49°; C8-C10-C15-O16 -2°; C1 on C2 equatorial; B5 on C4 axial; Cl9 on C8 axial; C11 on C10 equatorial; C15 on C10 axial | 0.00
2: C3-C4-B5-O6 -159°; C4-B5-O6-H25 -179°; C4-B5-O7-H26 178°; C12-C13-O14-H30 -52°; C8-C10-C15-O16 -121°; C1 on C2 equatorial; B5 on C4 axial; Cl9 on C8 axial; C11 on C10 equatorial; C15 on C10 axial | 0.09
3: C3-C4-B5-O6 24°; C4-B5-O6-H25 178°; C4-B5-O7-H26 -178°; C12-C13-O14-H30 -53°; C8-C10-C15-O16 -122°; C1 on C2 equatorial; B5 on C4 axial; Cl9 on C8 axial; C11 on C10 equatorial; C15 on C10 axial | 0.15
4: C3-C4-B5-O6 -159°; C4-B5-O6-H25 -178°; C4-B5-O7-H26 178°; C12-C13-O14-H30 50°; C8-C10-C15-O16 -123°; C1 on C2 equatorial; B5 on C4 axial; Cl9 on C8 axial; C11 on C10 equatorial; C15 on C10 axial | 0.24
5: C3-C4-B5-O6 -61°; C4-B5-O6-H25 -177°; C4-B5-O7-H26 -180°; C12-C13-O14-H30 -52°; C8-C10-C15-O16 -21° | 4.85

**C[C@H]1C[C@@H](B(O)O)[C@H](Cl)[C@](C#CCO)(C=O)C1**

1: C3-C4-B5-O6 64°; C4-B5-O6-H25 180°; C4-B5-O7-H26 -6°; C12-C13-O14-H30 53°; C8-C10-C15-O16 -124°; C1 on C2 equatorial; B5 on C4 equatorial; Cl9 on C8 equatorial; C11 on C10 equatorial; C15 on C10 axial | 0.00
2: C3-C4-B5-O6 119°; C4-B5-O6-H25 15°; C4-B5-O7-H26 -1°; C12-C13-O14-H30 54°; C8-C10-C15-O16 -126°; C1 on C2 equatorial; B5 on C4 equatorial; Cl9 on C8 equatorial; C11 on C10 equatorial; C15 on C10 axial | 3.37

**C[C@H]1C[C@H](B(O)O)O[C@H](C)[C@H]1NC(=O)c1cccnc1**

1: C3-C4-B5-O6 -121°; C4-B5-O6-H28 0°; C4-B5-O7-H29 -179°; C9-C11-N12-C13 -101°; C11-N12-C13-O14 -1°; C1 on C2 axial; B5 on C4 equatorial; C10 on C9 equatorial; N12 on C11 equatorial; hydrogen bond O6-H···O8 2.13 Å | 0.00
2: C3-C4-B5-O6 -120°; C4-B5-O6-H28 0°; C4-B5-O7-H29 -179°; C9-C11-N12-C13 -148°; C11-N12-C13-O14 3°; C1 on C2 axial; B5 on C4 equatorial; C10 on C9 equatorial; N12 on C11 equatorial; hydrogen bond O6-H···O8 2.12 Å | 0.53
3: C3-C4-B5-O6 -122°; C4-B5-O6-H28 0°; C4-B5-O7-H29 -1°; C9-C11-N12-C13 -147°; C11-N12-C13-O14 4°; C1 on C2 axial; B5 on C4 equatorial; C10 on C9 equatorial; N12 on C11 equatorial; hydrogen bond O6-H···O8 2.12 Å | 3.41
4: C3-C4-B5-O6 -119°; C4-B5-O6-H28 -1°; C4-B5-O7-H29 1°; C9-C11-N12-C13 -106°; C11-N12-C13-O14 0°; hydrogen bond O6-H···O8 2.10 Å | 7.73
5: C3-C4-B5-O6 -112°; C4-B5-O6-H28 179°; C4-B5-O7-H29 -178°; C9-C11-N12-C13 -152°; C11-N12-C13-O14 5°; C1 on C2 axial; B5 on C4 equatorial; C10 on C9 equatorial; N12 on C11 equatorial | 8.80

**C[C@H]1C[C@H](B(O)O)O[C@@H](C)[C@@H]1NC(=O)c1cccnc1**

1: C3-C4-B5-O6 -124°; C4-B5-O6-H28 0°; C4-B5-O7-H29 180°; C9-C11-N12-C13 72°; C11-N12-C13-O14 -1°; hydrogen bond O6-H···O8 2.08 Å | 0.00
2: C3-C4-B5-O6 -122°; C4-B5-O6-H28 0°; C4-B5-O7-H29 -179°; C9-C11-N12-C13 -69°; C11-N12-C13-O14 2°; hydrogen bond O6-H···O8 2.11 Å | 1.16
3: C3-C4-B5-O6 -124°; C4-B5-O6-H28 0°; C4-B5-O7-H29 -1°; C9-C11-N12-C13 159°; C11-N12-C13-O14 -3°; C1 on C2 axial; B5 on C4 equatorial; C10 on C9 axial; N12 on C11 axial; hydrogen bond O6-H···O8 2.10 Å | 1.17
4: C3-C4-B5-O6 -125°; C4-B5-O6-H28 -1°; C4-B5-O7-H29 0°; C9-C11-N12-C13 156°; C11-N12-C13-O14 -4°; C1 on C2 axial; B5 on C4 equatorial; C10 on C9 axial; N12 on C11 axial; hydrogen bond O6-H···O8 2.10 Å | 1.96
5: C3-C4-B5-O6 -120°; C4-B5-O6-H28 -1°; C4-B5-O7-H29 1°; C9-C11-N12-C13 79°; C11-N12-C13-O14 4°; C1 on C2 axial; B5 on C4 equatorial; C10 on C9 axial; N12 on C11 axial; hydrogen bond O6-H···O8 2.09 Å | 2.09

**C[C@H]1C[C@@](Br)(CO)NO1**

1: C3-C4-C6-O7 60°; C4-C6-O7-H18 54° | 0.00
2: C3-C4-C6-O7 177°; C4-C6-O7-H18 64° | 0.38
3: C3-C4-C6-O7 174°; C4-C6-O7-H18 -50° | 1.24
4: C3-C4-C6-O7 172°; C4-C6-O7-H18 64° | 2.49
5: C3-C4-C6-O7 62°; C4-C6-O7-H18 -84° | 4.12

**C[C@H]1C[C@](Br)(NC(=O)CC(F)F)O1**

1: C3-C4-N6-C7 -50°; C4-N6-C7-O8 7°; N6-C7-C9-C10 -133°; C7-C9-C10-F11 -174° | 0.00
2: C3-C4-N6-C7 56°; C4-N6-C7-O8 -7°; N6-C7-C9-C10 134°; C7-C9-C10-F11 174° | 0.50
3: C3-C4-N6-C7 59°; C4-N6-C7-O8 -10°; N6-C7-C9-C10 -76°; C7-C9-C10-F11 -174° | 0.81
4: C3-C4-N6-C7 57°; C4-N6-C7-O8 -7°; N6-C7-C9-C10 -117°; C7-C9-C10-F11 69° | 0.90